# Bond strengths of C#CCC(=S)CS, calculated (gas phase, 298.15 K, from a machine-learned potential, ±1.8 kJ/mol)

{"bond": "C-S", "radicals_formed": "C#CCC([CH2])=S + sulfanyl radical, [SH]", "bond_dissociation_enthalpy_kj_per_mol": 235}
{"bond": "C-H", "radicals_formed": "C#CCC(=S)[CH]S + hydrogen atom, [H]", "bond_dissociation_enthalpy_kj_per_mol": 305}
{"bond": "C-C", "radicals_formed": "C#C[CH2] + S=[C]CS", "bond_dissociation_enthalpy_kj_per_mol": 310}
{"bond": "C-H", "radicals_formed": "C#C[CH]C(=S)CS + hydrogen atom, [H]", "bond_dissociation_enthalpy_kj_per_mol": 318}
{"bond": "C-C", "radicals_formed": "C#CC[C]=S + [CH2]S", "bond_dissociation_enthalpy_kj_per_mol": 337}
{"bond": "S-H", "radicals_formed": "C#CCC(=S)C[S] + hydrogen atom, [H]", "bond_dissociation_enthalpy_kj_per_mol": 366}
{"bond": "C-C", "radicals_formed": "[C]#C + [CH2]C(=S)CS", "bond_dissociation_enthalpy_kj_per_mol": 445}
{"bond": "C-H", "radicals_formed": "[C]#CCC(=S)CS + hydrogen atom, [H]", "bond_dissociation_enthalpy_kj_per_mol": 559}